Computed conformers (isolated molecules, atoms numbered as in the SMILES, hydrogens last, ±0.1 kcal/mol)

Nc1ccc(C(=O)/C=C/[C@H](O)B(O)O)cc1:

conformer	shape	relative energy (kcal/mol)
1	H17-N1-C2-C3 -158°; C4-C5-C6-O7 167°; C5-C6-C8-C9 165°; C8-C9-C10-O11 -140°; C9-C10-O11-H24 52°; hydrogen bond O13-H···O11 2.12 Å	0.00
2	H17-N1-C2-C3 -158°; C4-C5-C6-O7 -11°; C5-C6-C8-C9 166°; C8-C9-C10-O11 -137°; C9-C10-O11-H24 52°; hydrogen bond O14-H···O11 2.12 Å	0.03
3	H17-N1-C2-C3 159°; C4-C5-C6-O7 -172°; C5-C6-C8-C9 -176°; C8-C9-C10-O11 -140°; C9-C10-O11-H24 62°; hydrogen bond O13-H···O11 2.15 Å	1.68

C=C[C@H](OC/C=C\c1ccc(OC)cc1)C(N)=O:

conformer	shape	relative energy (kcal/mol)
1	C1-C2-C3-O4 3°; C2-C3-O4-C5 88°; C3-O4-C5-C6 73°; O4-C5-C6-C7 39°; C6-C7-C8-C9 -145°	0.00
2	C1-C2-C3-O4 -4°; C2-C3-O4-C5 158°; C3-O4-C5-C6 177°; O4-C5-C6-C7 146°; C6-C7-C8-C9 35°	0.16
3	C1-C2-C3-O4 -127°; C2-C3-O4-C5 68°; C3-O4-C5-C6 176°; O4-C5-C6-C7 147°; C6-C7-C8-C9 -149°	0.62
4	C1-C2-C3-O4 -8°; C2-C3-O4-C5 156°; C3-O4-C5-C6 -69°; O4-C5-C6-C7 -41°; C6-C7-C8-C9 -36°	1.13
5	C1-C2-C3-O4 10°; C2-C3-O4-C5 91°; C3-O4-C5-C6 -180°; O4-C5-C6-C7 129°; C6-C7-C8-C9 138°	1.15

CCO[C@H](c1c(NOC)cn(C(=O)Nc2cocn2)c1F)[C@H]1CO1:

conformer	shape	relative energy (kcal/mol)
1	C1-C2-O3-C4 81°; C2-O3-C4-C5 -162°; O3-C4-C5-C6 -27°; C5-C6-N7-O8 -151°; C6-N7-O8-C9 -125°; hydrogen bond N7-H···O3 2.25 Å	0.00
2	C1-C2-O3-C4 179°; C2-O3-C4-C5 -75°; O3-C4-C5-C6 165°; C5-C6-N7-O8 -59°; C6-N7-O8-C9 -101°; hydrogen bond N7-H···O24 2.21 Å	0.59
3	C1-C2-O3-C4 73°; C2-O3-C4-C5 -89°; O3-C4-C5-C6 135°; C5-C6-N7-O8 -173°; C6-N7-O8-C9 -111°	1.00
4	C1-C2-O3-C4 168°; C2-O3-C4-C5 47°; O3-C4-C5-C6 56°; C5-C6-N7-O8 -167°; C6-N7-O8-C9 -119°	1.80
5	C1-C2-O3-C4 -71°; C2-O3-C4-C5 -65°; O3-C4-C5-C6 -72°; C5-C6-N7-O8 -82°; C6-N7-O8-C9 -109°; hydrogen bond N7-H···O24 2.10 Å	3.33

CCC(=O)N(C)CC=O:

conformer	shape	relative energy (kcal/mol)
1	C1-C2-C3-O4 -1°; C2-C3-N5-C6 15°; C3-N5-C7-C8 -82°; N5-C7-C8-O9 -3°	0.00
2	C1-C2-C3-O4 -94°; C2-C3-N5-C6 -14°; C3-N5-C7-C8 80°; N5-C7-C8-O9 4°	0.84
3	C1-C2-C3-O4 -95°; C2-C3-N5-C6 15°; C3-N5-C7-C8 -84°; N5-C7-C8-O9 -2°	1.13
4	C1-C2-C3-O4 -2°; C2-C3-N5-C6 9°; C3-N5-C7-C8 -88°; N5-C7-C8-O9 -143°	1.37
5	C1-C2-C3-O4 1°; C2-C3-N5-C6 -172°; C3-N5-C7-C8 -80°; N5-C7-C8-O9 6°	1.48